# Computed vibrations (gas phase, harmonic)

## CCO[C@H]1[C@H](N)CCC[C@]1(NC)[N+](=O)[O-], C9H19N3O3

Harmonic vibrations (cm^-1): 44, 62, 71, 91, 121, 130, 170, 171, 188, 236, 248, 259, 266, 275, 312, 331, 346, 372, 376, 420, 448, 502, 523, 556, 597, 680, 725, 780, 819, 825, 854, 865, 880, 896, 916, 940, 975, 1026, 1066, 1075, 1085, 1106, 1120, 1140, 1142, 1154, 1162, 1189, 1199, 1216, 1261, 1266, 1280, 1313, 1316, 1345, 1351, 1363, 1382, 1392, 1398, 1409, 1412, 1427, 1455, 1468, 1492, 1493, 1496, 1503, 1507, 1511, 1516, 1534, 1537, 1595, 1647, 3007, 3017, 3018, 3029, 3047, 3049, 3050, 3063, 3069, 3077, 3091, 3097, 3122, 3130, 3134, 3135, 3497, 3570, 3582
Zero-point energy: 186.4 kcal/mol
Entropy at 298.15 K (vibrations below 60 cm^-1 counted as 60): 524.6 J/(mol K)
Rotational constants (GHz): 0.673, 0.614, 0.420

## C#CC1(N[C@H](c2ccsc2)C(F)(F)F)CCCCC1, C14H16F3NS

Harmonic vibrations (cm^-1): 21, 40, 53, 55, 74, 107, 116, 136, 148, 191, 242, 256, 260, 272, 313, 326, 346, 394, 419, 448, 471, 511, 520, 535, 558, 590, 611, 621, 647, 652, 661, 687, 701, 710, 756, 796, 807, 813, 842, 860, 868, 895, 896, 904, 934, 958, 968, 973, 1001, 1060, 1082, 1098, 1104, 1119, 1149, 1160, 1175, 1181, 1198, 1218, 1234, 1252, 1294, 1301, 1308, 1316, 1349, 1353, 1374, 1387, 1388, 1391, 1397, 1436, 1452, 1479, 1489, 1492, 1497, 1509, 1533, 1586, 2153, 2998, 3020, 3030, 3036, 3038, 3042, 3079, 3080, 3085, 3090, 3097, 3212, 3256, 3258, 3458, 3510
Zero-point energy: 174.1 kcal/mol
Entropy at 298.15 K (vibrations below 60 cm^-1 counted as 60): 568.3 J/(mol K)
Rotational constants (GHz): 0.447, 0.270, 0.200

## N#CC[C@H](O)/C=C/C1CCC1, C9H13NO

Harmonic vibrations (cm^-1): 25, 51, 92, 100, 113, 168, 202, 265, 311, 329, 372, 389, 416, 455, 542, 565, 643, 783, 797, 846, 895, 914, 939, 952, 953, 990, 998, 1042, 1042, 1066, 1097, 1136, 1179, 1206, 1219, 1246, 1258, 1258, 1265, 1272, 1284, 1292, 1315, 1333, 1357, 1401, 1431, 1479, 1482, 1492, 1517, 1719, 2301, 3022, 3054, 3058, 3065, 3070, 3071, 3117, 3121, 3123, 3124, 3137, 3138, 3839
Zero-point energy: 128.3 kcal/mol
Entropy at 298.15 K (vibrations below 60 cm^-1 counted as 60): 450.0 J/(mol K)
Rotational constants (GHz): 1.790, 0.524, 0.421